# Computed electron affinities of radicals (isolated molecules, 298.15 K, ±0.02 eV)

{"radical": "CC[C](N)C(N)=O", "anion": "CC[C-](N)C(N)=O", "electron_affinity_ev": 0.837}
{"radical": "CCC([NH])C(N)=O", "anion": "CCC([NH-])C(N)=O", "electron_affinity_ev": 1.516}
{"radical": "CCC(N)C([NH])=O", "anion": "CCC(N)C([NH-])=O", "electron_affinity_ev": 3.014}
{"radical": "[NH]c1ccc(C2OC2CC(=O)O)cc1", "anion": "[NH-]c1ccc(C2OC2CC(=O)O)cc1", "electron_affinity_ev": 1.879}
{"radical": "Nc1ccc(C2OC2[CH]C(=O)O)cc1", "anion": "Nc1ccc(C2OC2[CH-]C(=O)O)cc1", "electron_affinity_ev": 2.167}
{"radical": "Nc1ccc(C2OC2CC([O])=O)cc1", "anion": "Nc1ccc(C2OC2CC(=O)[O-])cc1", "electron_affinity_ev": 3.682}
{"radical": "[CH2]S(=O)(=O)c1cocc1S", "anion": "[CH2-]S(=O)(=O)c1cocc1S", "electron_affinity_ev": 2.600}
{"radical": "CS(=O)(=O)c1cocc1[S]", "anion": "CS(=O)(=O)c1cocc1[S-]", "electron_affinity_ev": 2.830}
{"radical": "O=CC(=O)[C](F)F", "anion": "O=CC(=O)[C-](F)F", "electron_affinity_ev": 2.418}